Geometry of C=C[C@@H]1CC[C@@H](C(C)=O)C1, C9H14O (computed, gas phase, Å, at the energy minimum):

Rotational constants (GHz): 2.320, 0.803, 0.724

24
C=C[C@@H]1CC[C@@H](C(C)=O)C1
C -0.2605 -1.1099 0.6862
H 1.1324 2.9786 -1.8454
H 0.8681 -0.5513 3.1047
C 1.1635 -1.3785 1.1382
H 0.8714 0.7111 -1.0405
H -1.4924 0.6739 0.8770
C 1.3953 -1.3771 2.6283
C -0.6937 2.1358 -1.2209
H -1.9909 -0.1881 -1.5323
C -0.4591 0.4262 0.6241
H -1.3392 -2.3593 -0.7540
C 0.0694 3.1180 -1.6983
H -0.6230 -0.4500 -2.6109
C -0.5482 -1.6120 -0.7436
O 2.0721 -1.5536 0.3558
H 0.9882 -2.3009 3.0430
H -0.3469 4.0816 -1.9539
H -1.7583 2.3081 -1.0856
H 0.1876 0.9763 1.3084
H 0.3561 -2.0701 -1.1404
C -0.9131 -0.3688 -1.5647
C -0.2020 0.7791 -0.8437
H 2.4579 -1.3245 2.8432
H -0.9347 -1.5445 1.4251